Calculated conformers of CS[C@H]1C=C[C@H](Cl)C=C1 (gas phase, atoms numbered as in the SMILES, hydrogens last, ±0.004 eV):

| conformer | shape | energy above the lowest (eV) |
| --- | --- | --- |
| 1 | C1-S2-C3-C4 -63° | 0.000 |
| 2 | C1-S2-C3-C4 161° | 0.106 |